Heats of reaction (computed, gas phase, 298.15 K, machine-learned potential, ±0.03 eV)

| reaction | reaction enthalpy (eV) | ΔG (eV) |
| --- | --- | --- |
| CCCCC(C)S(C)(=O)=O + ClCl ⇌ CCCCC(C)S(=O)(=O)CCl + Cl | -0.945 | -0.892 |
| CC(=O)CC(=O)c1cccc(Br)c1 + C ⇌ CC(=O)CC=O + Cc1cccc(Br)c1 | 0.467 | 0.295 |
| NCC(=O)C=CCCl + [H][H] ⇌ NCC(O)C=CCCl | -0.643 | -0.226 |
| CN(C)C1C=CCC1 + Cl ⇌ CN(C)C1CCC(Cl)C1 | -0.649 | -0.180 |
| c1cc2ccc3c(c2nn1)CSCS3 + OO ⇌ O=S1CSCc2c1ccc1ccnnc21 + O | -2.087 | -2.026 |
| CSc1ccc(S)[nH]1 + ClCl ⇌ CSc1cc(Cl)c(S)[nH]1 + Cl | -1.177 | -1.163 |
| CN(C)Cc1cccc(C(=O)O)c1 + ClCl ⇌ CN(C)Cc1cc(C(=O)O)ccc1Cl + Cl | -1.255 | -1.229 |
| CC(=O)Nc1cccc(-c2ccc(C#N)cc2)c1 + ClCl ⇌ N#Cc1ccc(-c2cccc(NC(=O)CCl)c2)cc1 + Cl | -1.165 | -1.105 |